Enthalpies of isomers (calculated, gas phase, 298.15 K)

**C6H9NO2S (±0.02 eV)**

isomer,relative enthalpy (eV)
CSCC(=C=O)NC(C)=O,0.624
CSC[C@H](C#N)OC(C)=O,0.144
CS[C@H](CC#N)OC(C)=O,0.000

**C10H16N2O2S2 (±0.03 eV)**

isomer,relative enthalpy (eV)
O[C@H]1CCSC[C@@H](CSc2cn[nH]c2)CO1,0.982
CSc1cccc(S(=O)(=O)NCN(C)C)c1,0.764
CSCNS(=O)(=O)c1cccc(N(C)C)c1,0.749
O=S(=O)(NC1CCCCCC1)c1cncs1,0.530
CC(C)(C)CSc1ncccc1S(N)(=O)=O,0.000

**C4H10NO2P (±0.008 eV)**

isomer,relative enthalpy (eV)
CP(C)C/C(O)=N\O,0.124
CP(C)C/C(O)=N/O,0.000

**C7H10N2 (±0.008 eV)**

isomer,relative enthalpy (eV)
CN(C)/C=C\C=C\C#N,0.239
CN(C)/C=C\C=C/C#N,0.233
CN(C)/C=C/C=C/C#N,0.038
CN(C)/C=C/C=C\C#N,0.000

**C12H11F3O2 (±0.012 eV)**

isomer,relative enthalpy (eV)
C=C[C@H](O)O/C=C/c1ccc(C(F)(F)F)cc1,0.043
C=C[C@H](O)O/C=C\c1ccc(C(F)(F)F)cc1,0.000

**C6H9NO2S (±0.009 eV)**

isomer,relative enthalpy (eV)
COC(=O)/N=C\C=C/SC,0.137
COC(=O)/N=C\C=C\SC,0.090
COC(=O)/N=C/C=C\SC,0.057
COC(=O)/N=C/C=C/SC,0.000